**Proton affinities, computed (gas phase, 298.15 K, from a machine-learned potential, ±2 kJ/mol)**

CC(C)(C)COC(=O)C(O)S

| ion formed | atom | proton affinity (kJ/mol) |
| --- | --- | --- |
| CC(C)(C)COC(=[OH+])C(O)S | O | 844 |
| CC(C)(C)COC(=O)C(O)[SH2+] | S | 784 |
| CC(C)(C)C[OH+]C(=O)C(O)S | O | 771 |

CC(C)(C)COC(=O)C(O)[N+](=O)[O-]

| ion formed | atom | proton affinity (kJ/mol) |
| --- | --- | --- |
| CC(C)(C)COC(=[OH+])C(O)[N+](=O)[O-] | O | 800 |
| CC(C)(C)C[OH+]C(=O)C(O)[N+](=O)[O-] | O | 725 |

CC(C)(C)COC(=O)C(O)c1ccccc1

| ion formed | atom | proton affinity (kJ/mol) |
| --- | --- | --- |
| CC(C)(C)COC(=[OH+])C(O)c1ccccc1 | O | 871 |
| CC(C)(C)C[OH+]C(=O)C(O)c1ccccc1 | O | 799 |

CC(C)C(O)C(=O)OCBr

| ion formed | atom | proton affinity (kJ/mol) |
| --- | --- | --- |
| CC(C)C(O)C(=[OH+])OCBr | O | 828 |
| CC(C)C([OH2+])C(=O)OCBr | O | 798 |
| CC(C)C(O)C(=O)[OH+]CBr | O | 744 |

CC(C)C(O)C(=O)OCC(=O)O

| ion formed | atom | proton affinity (kJ/mol) |
| --- | --- | --- |
| CC(C)C(O)C(=[OH+])OCC(=O)O | O | 846 |
| CC(C)C(O)C(=O)OCC(O)=[OH+] | O | 829 |
| CC(C)C([OH2+])C(=O)OCC(=O)O | O | 826 |
| CC(C)C(O)C(=O)[OH+]CC(=O)O | O | 777 |

CC(C)C(O)C(=O)OCC(C)(C)C

| ion formed | atom | proton affinity (kJ/mol) |
| --- | --- | --- |
| CC(C)C(O)C(=[OH+])OCC(C)(C)C | O | 867 |
| CC(C)C(O)C(=O)[OH+]CC(C)(C)C | O | 797 |